Calculated conformers (gas phase, atoms numbered as in the SMILES, hydrogens last, ±0.004 eV):

OCc1cc(Br)ccn1

conformer: shape, energy above the lowest (eV)
- 1: H10-O1-C2-C3 0°; O1-C2-C3-C4 -180°; hydrogen bond O1-H···N9 1.98 Å, 0.000
- 2: H10-O1-C2-C3 180°; O1-C2-C3-C4 0°, 0.069

OCc1cc(F)ccn1

- 1: H10-O1-C2-C3 0°; O1-C2-C3-C4 180°; hydrogen bond O1-H···N9 1.98 Å, 0.000
- 2: H10-O1-C2-C3 -180°; O1-C2-C3-C4 1°, 0.068